Computed enthalpies of homolysis of CC(C)C=CCC(N)=O (gas phase, 298.15 K, ±0.02 eV):

| bond | radicals formed | enthalpy of homolysis (eV) |
| --- | --- | --- |
| C-C | methyl radical, [CH3] + C[CH]C=CCC(N)=O | 3.231 |
| C-C | isopropyl radical, C[CH]C + [CH]=CCC(N)=O | 4.350 |
| C-C | [CH]=CC(C)C + [CH2]C(N)=O | 4.255 |
| C-C | [CH2]C=CC(C)C + N[C]=O | 3.178 |
| C-N | CC(C)C=CC[C]=O + amino radical, [NH2] | 4.296 |
| C-H | [CH2]C(C)C=CCC(N)=O + hydrogen atom, [H] | 4.420 |
| C-H | C[C](C)C=CCC(N)=O + hydrogen atom, [H] | 3.595 |
| C-H | CC(C)[C]=CCC(N)=O + hydrogen atom, [H] | 4.709 |
| C-H | CC(C)C=[C]CC(N)=O + hydrogen atom, [H] | 4.708 |
| C-H | CC(C)C=C[CH]C(N)=O + hydrogen atom, [H] | 3.563 |
| N-H | CC(C)C=CCC([NH])=O + hydrogen atom, [H] | 4.885 |